Distorted molecules: computed positions (Å) and forces (eV/Å, ±0.009); atoms in the order of the SMILES, hydrogens last

**C1CC([C@@H]2C[C@@H]2[C@H]2CO2)C1**

Energy above the relaxed shape: 0.151 eV

atom x y z Fx Fy Fz
C1 -0.960 -2.682 -0.954 -0.004 0.015 0.043
C2 -1.225 -2.162 0.476 -0.034 0.009 0.002
C3 -0.545 -0.835 0.065 -0.014 -0.018 0.026
C4 0.311 -0.121 1.062 -0.001 -0.001 0.017
C5 -0.227 1.035 1.857 0.014 0.002 -0.010
C6 0.820 1.274 0.797 0.014 -0.001 0.013
C7 0.445 1.984 -0.449 -0.033 -0.001 -0.010
C8 1.236 3.102 -0.957 -0.023 0.010 -0.011
O9 1.325 1.811 -1.568 0.003 -0.004 -0.002
C10 0.139 -1.605 -1.088 -0.358 -1.721 3.139
H11 -0.673 -3.724 -1.072 0.002 -0.016 0.003
H12 -1.802 -2.468 -1.611 0.007 0.001 -0.004
H13 -0.610 -2.691 1.206 0.010 -0.008 0.004
H14 -2.251 -2.124 0.835 -0.007 -0.006 0.008
H15 -1.299 -0.160 -0.347 0.011 -0.008 -0.004
H16 1.014 -0.763 1.579 -0.005 -0.001 0.001
H17 -1.234 1.356 1.629 0.001 -0.001 0.003
H18 0.063 1.144 2.890 -0.008 -0.001 0.001
H19 1.823 1.486 1.141 0.000 -0.001 -0.001
H20 -0.606 1.954 -0.719 0.020 0.001 0.004
H21 2.118 3.407 -0.409 0.018 0.006 0.008
H22 0.767 3.866 -1.565 0.003 -0.009 0.003
H23 0.254 -1.134 -1.962 0.394 1.778 -3.298
H24 1.106 -1.990 -0.761 -0.012 -0.026 0.064

**CO[C@@](O)(CC(C)C)c1ccccc1**

Energy above the relaxed shape: 0.167 eV

atom x y z Fx Fy Fz
C1 -1.538 -2.410 1.633 -0.008 -0.025 -0.017
O2 -1.238 -2.010 0.304 0.026 0.006 -0.009
C3 -0.158 -1.103 0.193 -0.023 -0.051 -0.003
O4 1.009 -1.666 0.745 0.020 -0.005 0.000
C5 -0.029 -0.865 -1.312 -0.006 -0.008 0.012
C6 0.912 0.250 -1.767 -0.006 0.014 -0.012
C7 0.731 0.467 -3.266 -0.027 -0.009 0.005
C8 2.378 -0.026 -1.456 0.001 0.017 0.020
C9 -0.442 0.183 0.945 -0.099 -0.043 -0.079
C10 0.500 0.776 1.779 -0.024 0.030 0.014
C11 0.208 1.976 2.422 -0.014 0.011 -0.006
C12 -1.023 2.592 2.233 0.034 -0.028 0.014
C13 -1.968 2.000 1.400 -0.111 0.018 -0.050
C14 -1.678 0.804 0.760 -1.729 -1.129 -1.516
H15 -0.682 -2.893 2.103 0.002 0.004 0.006
H16 -2.359 -3.117 1.556 0.006 0.003 0.000
H17 -1.848 -1.561 2.242 -0.008 0.017 0.012
H18 1.244 -2.417 0.193 -0.004 0.008 0.000
H19 0.271 -1.816 -1.767 0.000 0.007 0.001
H20 -1.035 -0.653 -1.678 0.009 0.003 -0.002
H21 0.618 1.170 -1.253 0.002 -0.011 -0.009
H22 1.367 1.277 -3.620 0.016 0.015 -0.011
H23 -0.302 0.716 -3.511 0.006 -0.005 0.004
H24 1.000 -0.435 -3.820 0.000 0.004 0.007
H25 2.696 -0.962 -1.921 0.005 -0.014 -0.008
H26 2.562 -0.102 -0.388 0.005 -0.002 -0.005
H27 3.004 0.772 -1.858 -0.001 -0.004 0.000
H28 1.454 0.294 1.929 0.001 -0.012 -0.006
H29 0.945 2.428 3.071 0.008 0.004 0.005
H30 -1.248 3.522 2.736 -0.005 -0.002 -0.012
H31 -2.930 2.471 1.253 0.017 -0.006 0.005
H32 -2.490 0.287 0.059 1.908 1.196 1.641

**O=C(OCc1ccc(F)cc1)OC[C@@H]1CO1**

Energy above the relaxed shape: 0.453 eV

atom x y z Fx Fy Fz
O1 0.068 0.343 1.278 0.706 1.588 0.879
C2 0.006 -0.718 0.756 -0.450 -1.060 -0.370
O3 -1.043 -1.131 0.061 0.259 -1.049 -0.423
C4 -2.080 -0.156 -0.165 0.614 -0.146 0.192
C5 -1.762 0.693 -1.331 0.613 1.654 -1.147
C6 -1.995 0.259 -2.642 -0.037 0.163 0.317
C7 -1.692 1.060 -3.753 -0.100 -0.114 0.632
C8 -1.159 2.308 -3.497 0.875 0.340 -0.250
F9 -0.838 3.088 -4.557 -0.183 -0.106 0.242
C10 -0.817 2.783 -2.218 -1.895 -2.436 -1.602
C11 -1.180 1.988 -1.168 -0.086 -1.292 1.861
O12 0.931 -1.692 0.806 -1.672 -0.297 -1.047
C13 2.091 -1.389 1.481 2.577 0.428 1.054
C14 1.943 -1.480 2.975 -1.878 1.487 -0.015
C15 2.990 -1.913 3.857 1.908 -0.878 -1.447
O16 1.919 -2.771 3.519 -0.245 -1.025 0.245
H17 -2.191 0.398 0.749 -0.214 0.405 0.233
H18 -2.949 -0.740 -0.365 -0.588 -0.471 0.002
H19 -2.437 -0.714 -2.801 -0.005 -0.116 -0.040
H20 -1.873 0.708 -4.763 0.049 0.228 0.179
H21 -0.470 3.729 -2.087 1.129 2.361 0.242
H22 -0.958 2.314 -0.134 -0.211 -0.178 -0.737
H23 2.453 -0.376 1.232 -0.198 -0.359 -0.034
H24 2.878 -2.129 1.190 -0.829 0.525 -0.015
H25 1.164 -0.823 3.426 0.608 -0.383 -0.558
H26 3.959 -2.207 3.408 -0.609 0.179 0.295
H27 3.056 -1.613 4.856 -0.140 0.552 1.312

**C#CC/C=C\P(C)C**

Energy above the relaxed shape: 1.073 eV

atom x y z Fx Fy Fz
C1 -3.989 -1.102 -0.997 -0.178 0.059 0.109
C2 -2.935 -1.225 -0.392 -1.997 -0.274 -1.933
C3 -1.677 -1.418 0.264 -0.335 1.410 2.332
C4 -1.295 -0.066 0.897 4.152 0.099 -1.189
C5 -0.028 0.543 0.704 -4.017 -5.221 -1.538
P6 1.268 -0.118 -0.415 -1.208 -1.491 1.816
C7 2.636 -0.034 0.840 2.275 2.294 -2.557
C8 1.456 1.355 -1.349 3.827 0.049 -0.549
H9 -4.967 -0.992 -1.506 1.446 -0.121 0.747
H10 -1.840 -2.144 1.066 0.020 0.068 0.151
H11 -0.876 -1.808 -0.297 0.719 -0.264 -1.183
H12 -2.010 0.381 1.537 -0.616 0.407 0.487
H13 0.144 1.400 1.185 0.728 3.411 1.827
H14 3.642 -0.145 0.203 -1.947 0.090 1.466
H15 2.610 -0.807 1.577 -0.200 -0.227 0.435
H16 2.669 1.041 1.236 0.004 -1.634 -0.032
H17 0.716 1.534 -2.043 -1.699 0.025 -1.448
H18 1.601 2.237 -0.779 0.097 0.880 0.767
H19 2.433 1.184 -1.907 -1.072 0.441 0.293